Geometry, computed (gas phase, Å, at the energy minimum)

24
C8H14O2
C 0.131 -2.107 0.214
C -0.386 -2.537 -1.140
C -1.744 -1.945 -1.483
H -0.933 1.794 -0.369
H 1.688 3.574 2.226
C 1.001 1.097 1.660
H -1.134 -0.141 -1.183
H 0.331 -2.265 -1.916
H -2.429 -2.088 -0.639
C 1.198 3.471 1.268
H 0.053 3.109 -1.004
H -0.568 -2.407 1.001
C 0.770 -0.197 1.399
H 1.104 -2.558 0.422
C 0.091 2.145 -0.503
O 0.263 -0.682 0.231
H -0.462 -3.627 -1.127
O -1.672 -0.580 -1.847
H 0.602 1.434 -1.151
H 1.425 1.283 2.639
H 1.054 4.365 0.679
H -2.168 -2.464 -2.341
C 0.783 2.274 0.823
H 1.001 -0.951 2.142
SMILES: C=C(C)/C=C\OCCCO

21
C7H12O2
H -3.075 0.869 0.017
H -1.561 -2.648 1.550
O 1.025 0.985 -0.658
C 2.068 0.247 -0.038
H -2.907 -0.130 -1.420
C -3.072 -0.161 -0.342
C -0.616 -0.556 0.215
H 2.095 -0.771 -0.436
H -4.055 -0.590 -0.159
C 3.348 0.980 -0.346
C -2.325 -2.062 1.057
C -0.238 0.527 -0.478
H -0.945 1.165 -0.987
H 0.119 -1.174 0.713
H 2.567 2.724 -0.107
H -3.350 -2.386 1.160
C -2.010 -0.971 0.342
O 3.354 2.277 0.213
H 1.901 0.210 1.042
H 3.490 1.019 -1.430
H 4.187 0.444 0.092
SMILES: C=C(C)/C=C/OCCO

18
C6H10O2
C -1.053 0.450 -0.566
H 0.512 0.837 1.807
O 0.401 -1.264 0.247
C -0.481 1.631 0.076
H 1.561 1.068 0.429
H -0.286 -3.205 0.329
H -1.915 2.927 -0.783
H 1.925 -2.614 -1.273
H -1.920 0.620 -1.191
C 0.634 -2.649 0.153
H 1.365 -2.863 0.930
C -0.660 -0.828 -0.494
H -0.658 3.725 0.314
H 1.010 2.476 1.352
H -1.183 -1.600 -1.045
C 0.720 1.500 0.968
O 1.078 -3.036 -1.111
C -1.050 2.827 -0.143
SMILES: C=C(C)/C=C\OCO

21
C7H12OS
C 3.025 1.787 -0.320
H -2.472 -3.269 -1.369
H -0.649 0.481 0.902
C 0.857 2.599 0.562
C 1.786 1.509 0.114
C -2.344 -2.214 -1.600
C 0.099 -0.228 0.572
H 1.337 3.570 0.473
C 1.318 0.130 0.153
H -1.311 -2.013 -1.870
H 3.694 1.001 -0.642
S -2.832 -1.192 -0.200
O -0.269 -1.540 0.603
H -1.692 -2.849 1.107
H -1.841 -1.277 1.930
H -0.054 2.609 -0.039
H 3.390 2.804 -0.357
H 0.561 2.457 1.602
C -1.608 -1.772 0.985
H -2.993 -1.948 -2.429
H 1.997 -0.646 -0.177
SMILES: C=C(C)/C=C/OCSC